Calculated conformers (gas phase, atoms numbered as in the SMILES, hydrogens last, ±0.4 kJ/mol):

**CC(C)(C)[C@H]1CCC(=O)[C@H](Br)C1**

| conformer | shape | relative energy (kJ/mol) |
| --- | --- | --- |
| 1 | C1-C2-C5-C6 -62° | 0.0 |
| 2 | C1-C2-C5-C6 66° | 14.9 |
| 3 | C1-C2-C5-C6 167° | 19.1 |

**CC(C)(C)[C@H]1CCC(=O)[C@@H](Br)C1**

| conformer | shape | relative energy (kJ/mol) |
| --- | --- | --- |
| 1 | C1-C2-C5-C6 -64° | 0.0 |
| 2 | C1-C2-C5-C6 49° | 8.1 |
| 3 | C1-C2-C5-C6 66° | 8.8 |
| 4 | C1-C2-C5-C6 -54° | 13.7 |

**CC(C)(C)[C@H]1CCC(=O)[C@H](C#N)C1**

| conformer | shape | relative energy (kJ/mol) |
| --- | --- | --- |
| 1 | C1-C2-C5-C6 58° | 0.0 |
| 2 | C1-C2-C5-C6 67° | 14.5 |
| 3 | C1-C2-C5-C6 167° | 15.9 |
| 4 | C1-C2-C5-C6 -176° | 16.5 |
| 5 | C1-C2-C5-C6 74° | 22.7 |

**CC(C)(C)[C@H]1CCC(=O)[C@@H](C#N)C1**

| conformer | shape | relative energy (kJ/mol) |
| --- | --- | --- |
| 1 | C1-C2-C5-C6 58° | 0.0 |
| 2 | C1-C2-C5-C6 67° | 10.3 |
| 3 | C1-C2-C5-C6 67° | 12.7 |

**CC(C)(C)[C@H]1CCC(=O)[C@@H](C(=O)O)C1**

| conformer | shape | relative energy (kJ/mol) |
| --- | --- | --- |
| 1 | C1-C2-C5-C6 175°; C8-C10-C11-O12 -179°; C10-C11-O13-H30 0°; hydrogen bond O13-H···O9 1.70 Å | 0.0 |
| 2 | C1-C2-C5-C6 -63°; C8-C10-C11-O12 98°; C10-C11-O13-H30 176° | 3.4 |
| 3 | C1-C2-C5-C6 58°; C8-C10-C11-O12 -98°; C10-C11-O13-H30 -176° | 6.7 |
| 4 | C1-C2-C5-C6 168°; C8-C10-C11-O12 138°; C10-C11-O13-H30 10°; hydrogen bond O13-H···O9 1.85 Å | 12.3 |

**CC(C)(C)[C@H]1CCC(=O)[C@H](C(F)(F)F)C1**

| conformer | shape | relative energy (kJ/mol) |
| --- | --- | --- |
| 1 | C1-C2-C5-C6 -61°; C8-C10-C11-F12 -63° | 0.0 |
| 2 | C1-C2-C5-C6 -54°; C8-C10-C11-F12 -63° | 8.6 |
| 3 | C1-C2-C5-C6 49°; C8-C10-C11-F12 -60° | 9.3 |
| 4 | C1-C2-C5-C6 65°; C8-C10-C11-F12 -55° | 13.0 |